**Tautomeric equilibria, computed (gas phase, 298.15 K, from a machine-learned potential, ±1.6 kJ/mol)**

tautomer A,tautomer B,ΔH (A to B) (kJ/mol),ΔG (A to B) (kJ/mol)
OCc1cnccc1S,OCC1C=NC=CC1=S,106.7,106.2
OCc1cnccc1S,OCc1c[nH]ccc1=S,13.0,14.7
Oc1ccncc1-c1ccccc1,O=c1cc[nH]cc1-c1ccccc1,17.2,16.5
Oc1ccncc1-c1ccccc1,O=C1C=CN=CC1c1ccccc1,100.2,97.7
Oc1ccncc1Br,O=c1cc[nH]cc1Br,24.0,22.8
Oc1ccncc1Br,O=C1C=CN=CC1Br,98.7,95.3
Oc1ccncc1Cl,O=c1cc[nH]cc1Cl,24.5,23.3
Oc1ccncc1Cl,O=C1C=CN=CC1Cl,108.7,104.9
Oc1ccncc1O,O=C1CC=NCC1=O,100.7,96.1
Oc1ccncc1O,O=C1C=CNCC1=O,71.5,67.6
Oc1ccncc1O,O=C1C=NC=CC1O,118.3,116.8
Oc1ccncc1O,O=C1CN=CC=C1O,57.3,55.9
Oc1cnccc1-c1ccccc1,O=C1C=NC=CC1c1ccccc1,106.9,104.6
Oc1cnccc1C(F)(F)F,O=C1C=NC=CC1C(F)(F)F,91.3,88.4
Oc1cnccc1C1CC1,O=C1C=NC=CC1C1CC1,102.1,99.3
Oc1cnccc1Cc1ccccc1,O=C1C=NC=CC1Cc1ccccc1,97.0,95.8
Oc1cnccc1Cl,O=C1C=NC=CC1Cl,112.2,108.6
Oc1cnccc1F,O=C1C=NC=CC1F,115.7,112.6
Sc1ccncc1-c1ccccc1,S=c1cc[nH]cc1-c1ccccc1,35.2,35.4
Sc1ccncc1-c1ccccc1,S=C1C=CN=CC1c1ccccc1,117.1,117.0